Electron affinities of radicals, computed (gas phase, 298.15 K, ±0.4 kcal/mol)

radical: anion | electron affinity (kcal/mol)
[CH2]C(=O)C#N: [CH2-]C(=O)C#N | 65.6
[O]C(=O)c1ccnnc1: O=C([O-])c1ccnnc1 | 97.5